Effects of one substituent, calculated (gas phase, 298.15 K, ±0.5 kcal/mol):

Bond dissociation enthalpy

substituent: molecule; product; bond dissociation enthalpy (kcal/mol)
4-pyridyl: CC(=O)CC(CO)c1ccncc1; CC(=O)CC(C[O])c1ccncc1 + [H]; 104.6
4-cyanophenyl: CC(=O)CC(CO)c1ccc(C#N)cc1; CC(=O)CC(C[O])c1ccc(C#N)cc1 + [H]; 104.7
H: CC(=O)CCCO; CC(=O)CCC[O] + [H]; 105.1
2-oxopropyl: CC(=O)CC(CO)CC(C)=O; CC(=O)CC(C[O])CC(C)=O + [H]; 105.3
acetamido: CC(=O)CC(CO)NC(C)=O; CC(=O)CC(C[O])NC(C)=O + [H]; 105.5
methoxy: COC(CO)CC(C)=O; COC(C[O])CC(C)=O + [H]; 105.8
methoxycarbonyl: COC(=O)C(CO)CC(C)=O; COC(=O)C(C[O])CC(C)=O + [H]; 106.6
hydroxy: CC(=O)CC(O)CO; CC(=O)CC(O)C[O] + [H]; 106.7
nitro: CC(=O)CC(CO)[N+](=O)[O-]; CC(=O)CC(C[O])[N+](=O)[O-] + [H]; 108.1

4-methylphenyl: COC(CF)(Cc1ccc(C)cc1)OC; [CH3] + COC([O])(CF)Cc1ccc(C)cc1; 82.4
carboxy: COC(CF)(CC(=O)O)OC; [CH3] + COC([O])(CF)CC(=O)O; 82.9
fluoro: COC(CF)(CF)OC; [CH3] + COC([O])(CF)CF; 83.1
fluoromethyl: COC(CF)(CCF)OC; [CH3] + COC([O])(CF)CCF; 83.9
H: COC(C)(CF)OC; [CH3] + COC(C)([O])CF; 84.2
methylsulfonyl: COC(CF)(CS(C)(=O)=O)OC; [CH3] + COC([O])(CF)CS(C)(=O)=O; 84.3

Loss of water

substituent: molecule; product; reaction enthalpy (kcal/mol)
tert-butyl: CC(C)(C)CC(F)CO; C=C(F)CC(C)(C)C + O; 7.1
dihydroxyboryl: OCC(F)CB(O)O; C=C(F)CB(O)O + O; 7.4
H: CC(F)CO; C=C(C)F + O; 7.8
aminomethyl: NCCC(F)CO; C=C(F)CCN + O; 8.1
trifluoromethyl: OCC(F)CC(F)(F)F; C=C(F)CC(F)(F)F + O; 8.9
methoxy: COCC(F)CO; C=C(F)COC + O; 8.9
hydroxy: OCC(F)CO; C=C(F)CO + O; 9.4
methoxycarbonyl: COC(=O)CC(F)CO; C=C(F)CC(=O)OC + O; 10.2